**Computed conformers (isolated molecules, atoms numbered as in the SMILES, hydrogens last, ±0.4 kJ/mol)**

**CN1CO[C@@H]2[C@@H](CC[C@@H]3NCC[C@@H]23)C1**

conformer,shape,relative energy (kJ/mol)
1,differs in other angles,0.0
2,differs in other angles,10.6
3,differs in other angles,14.1
4,differs in other angles,15.8
5,differs in other angles,17.9

**CN1CO[C@@H]2[C@@H](CC[C@@H]3NCC[C@H]23)C1**

conformer,shape,relative energy (kJ/mol)
1,differs in other angles,0.0
2,differs in other angles,1.6
3,differs in other angles,8.9
4,differs in other angles,15.0
5,differs in other angles,18.5

**CN1CO[C@@H]2[C@@H](CC[C@H]3NCC[C@@H]23)C1**

conformer,shape,relative energy (kJ/mol)
1,C1 on N2 equatorial; C13 on C5 equatorial; C7 on C6 axial; O4 on C5 axial; C14 on C6 equatorial; N10 on C9 equatorial; C12 on C13 axial,0.0
2,C1 on N2 axial; C13 on C5 equatorial; C7 on C6 axial; O4 on C5 axial; C14 on C6 equatorial; N10 on C9 equatorial; C12 on C13 axial,6.8
3,differs in other angles,15.3
4,differs in other angles,22.0
5,differs in other angles,30.6